Computed positions (Å), relaxed molecules. Atoms in the order of the SMILES, hydrogens last

atom  x (Å)  y (Å)  z (Å)
C1    -2.26  -2.05  1.75
C2    -2.23  -0.57  2.07
N3    -0.96  -0.21  2.70
C4    0.01   0.16   1.96
C5    0.06   0.29   0.51
C6    1.18   0.67   -0.12
C7    1.21   0.79   -1.59
O8    0.29   0.56   -2.33
O9    2.42   1.19   -2.01
C10   2.54   1.33   -3.43
H11   -3.24  -2.35  1.39
H12   -2.01  -2.63  2.64
H13   -1.52  -2.29  0.98
H14   -3.01  -0.34  2.80
H15   -2.44  0.02   1.18
H16   0.95   0.39   2.48
H17   -0.81  0.07   -0.09
H18   2.09   0.90   0.42
H19   1.82   2.05   -3.80
H20   2.37   0.37   -3.91
H21   3.56   1.66   -3.60

Bonds of each atom but hydrogen, with their lengths:
C1: C2 1.51, H11 1.09, H12 1.09, H13 1.09
C2: C1 1.51, N3 1.46, H14 1.09, H15 1.09
N3: C2 1.46, C4 1.27
C4: N3 1.27, C5 1.46, H16 1.10
C5: C4 1.46, C6 1.34, H17 1.08
C6: C5 1.34, C7 1.48, H18 1.08
C7: C6 1.48, O8 1.20, O9 1.34
O8: C7 1.20
O9: C7 1.34, C10 1.43
C10: O9 1.43, H19 1.08, H20 1.09, H21 1.09

Double bonds: N3=C4, C5=C6, C7=O8

N3=C4 Z: C2 and C5 on the same side
C5=C6 E: C4 and C7 on opposite sides

SMILES: CC/N=C\C=C\C(=O)OC

atom  x (Å)  y (Å)  z (Å)
C1    -0.73  1.59   -1.92
Si2   0.85   0.72   -1.43
C3    1.26   -0.58  -2.72
C4    2.24   1.96   -1.32
C5    0.62   -0.12  0.23
C6    0.33   0.85   1.40
C7    -0.42  -0.02  2.41
C8    -1.38  -0.83  1.53
Si9   -2.09  -2.34  2.35
C10   -0.55  -1.15  0.27
H11   -0.62  2.06   -2.89
H12   -0.99  2.38   -1.20
H13   -1.58  0.90   -1.98
H14   0.45   -1.31  -2.80
H15   1.40   -0.13  -3.70
H16   2.17   -1.11  -2.46
H17   3.17   1.48   -1.01
H18   2.01   2.74   -0.59
H19   2.41   2.45   -2.28
H20   1.55   -0.65  0.47
H21   1.24   1.30   1.80
H22   -0.33  1.66   1.08
H23   -0.93  0.56   3.18
H24   0.29   -0.68  2.91
H25   -2.20  -0.16  1.25
H26   -2.98  -3.08  1.42
H27   -2.87  -1.99  3.56
H28   -0.99  -3.24  2.75
H29   -0.14  -2.16  0.30
H30   -1.18  -1.11  -0.62

Bonds of each atom but hydrogen, with their lengths:
C1: Si2 1.87, H11 1.08, H12 1.10, H13 1.10
Si2: C1 1.87, C3 1.88, C4 1.87, C5 1.87
C3: Si2 1.88, H14 1.09, H15 1.09, H16 1.08
C4: Si2 1.87, H17 1.09, H18 1.09, H19 1.09
C5: Si2 1.87, C6 1.55, C10 1.56, H20 1.10
C6: C5 1.55, C7 1.53, H21 1.09, H22 1.09
C7: C6 1.53, C8 1.53, H23 1.09, H24 1.09
C8: C7 1.53, Si9 1.86, C10 1.54, H25 1.10
Si9: C8 1.86, H26 1.48, H27 1.48, H28 1.48
C10: C5 1.56, C8 1.54, H29 1.09, H30 1.09

C8 [C@H]: H25, Si9, C10 anticlockwise seen from C7

SMILES: C[Si](C)(C)[C@H]1CC[C@H]([SiH3])C1